# Effects of one substituent (calculated, gas phase, 298.15 K, from a machine-learned potential, ±0.5 kcal/mol)

## Bond dissociation enthalpy

substituent: molecule, product, bond dissociation enthalpy (kcal/mol)
trifluoromethyl: O=C(Cc1cccs1)C(=O)CC(F)(F)F, O=[C]Cc1cccs1 + O=[C]CC(F)(F)F, 74.5
H: CC(=O)C(=O)Cc1cccs1, C[C]=O + O=[C]Cc1cccs1, 74.2
4-chlorophenyl: O=C(Cc1ccc(Cl)cc1)C(=O)Cc1cccs1, O=[C]Cc1ccc(Cl)cc1 + O=[C]Cc1cccs1, 78.0
benzyl: O=C(CCc1ccccc1)C(=O)Cc1cccs1, O=[C]CCc1ccccc1 + O=[C]Cc1cccs1, 75.7
phenoxy: O=C(COc1ccccc1)C(=O)Cc1cccs1, O=[C]COc1ccccc1 + O=[C]Cc1cccs1, 75.1
methoxycarbonyl: COC(=O)CC(=O)C(=O)Cc1cccs1, COC(=O)C[C]=O + O=[C]Cc1cccs1, 76.5
dimethylphosphino: CP(C)CC(=O)C(=O)Cc1cccs1, CP(C)C[C]=O + O=[C]Cc1cccs1, 76.5
oxiranyl: O=C(Cc1cccs1)C(=O)CC1CO1, O=[C]Cc1cccs1 + O=[C]CC1CO1, 74.4
4-pyridyl: O=C(Cc1ccncc1)C(=O)Cc1cccs1, O=[C]Cc1ccncc1 + O=[C]Cc1cccs1, 77.6
vinyl: C=CCC(=O)C(=O)Cc1cccs1, C=CC[C]=O + O=[C]Cc1cccs1, 74.2

ethynyl: C#Cc1cccc(C(F)(F)F)c1, C#Cc1[c]ccc(C(F)(F)F)c1 + [H], 114.4
trifluoromethyl: FC(F)(F)c1cccc(C(F)(F)F)c1, FC(F)(F)c1[c]ccc(C(F)(F)F)c1 + [H], 114.6
hydroxymethyl: OCc1cccc(C(F)(F)F)c1, OCc1[c]ccc(C(F)(F)F)c1 + [H], 113.0
cyclopropyl: FC(F)(F)c1cccc(C2CC2)c1, FC(F)(F)c1cc[c]c(C2CC2)c1 + [H], 112.5
mercapto: FC(F)(F)c1cccc(S)c1, FC(F)(F)c1cc[c]c(S)c1 + [H], 113.3
chloro: FC(F)(F)c1cccc(Cl)c1, FC(F)(F)c1cc[c]c(Cl)c1 + [H], 114.9
methylsulfonyl: CS(=O)(=O)c1cccc(C(F)(F)F)c1, CS(=O)(=O)c1[c]ccc(C(F)(F)F)c1 + [H], 114.9
4-fluorophenyl: Fc1ccc(-c2cccc(C(F)(F)F)c2)cc1, Fc1ccc(-c2[c]ccc(C(F)(F)F)c2)cc1 + [H], 112.9
carbamoyl: NC(=O)c1cccc(C(F)(F)F)c1, NC(=O)c1[c]ccc(C(F)(F)F)c1 + [H], 111.7
methoxy: COc1cccc(C(F)(F)F)c1, COc1[c]ccc(C(F)(F)F)c1 + [H], 113.3
methoxycarbonyl: COC(=O)c1cccc(C(F)(F)F)c1, COC(=O)c1[c]ccc(C(F)(F)F)c1 + [H], 114.4
cyclobutyl: FC(F)(F)c1cccc(C2CCC2)c1, FC(F)(F)c1cc[c]c(C2CCC2)c1 + [H], 112.5

## Proton affinity

substituent: molecule, product, proton affinity (kcal/mol)
isopropyl: CC(C)c1ccon1, CC(C)c1cco[nH+]1, 210.6
acetoxy: CC(=O)Oc1ccon1, CC(=O)Oc1cco[nH+]1, 210.5
propynyl: CC#Cc1ccon1, CC#Cc1cco[nH+]1, 209.2
4-pyridyl: c1cc(-c2ccon2)ccn1, c1cc(-c2cco[nH+]2)ccn1, 204.1
mercapto: Sc1ccon1, Sc1cco[nH+]1, 203.5
methylthio: CSc1ccon1, CSc1cco[nH+]1, 208.0
dimethylamino: CN(C)c1ccon1, CN(C)c1cco[nH+]1, 219.7
bromo: Brc1ccon1, Brc1cco[nH+]1, 199.3
4-methylphenyl: Cc1ccc(-c2ccon2)cc1, Cc1ccc(-c2cco[nH+]2)cc1, 213.6
chloromethyl: ClCc1ccon1, ClCc1cco[nH+]1, 203.7
methoxy: COc1ccon1, COc1cco[nH+]1, 207.9
dimethylphosphino: CP(C)c1ccon1, CP(C)c1cco[nH+]1, 211.9